Computed reaction energies (gas phase, 298.15 K, ±0.02 eV)

reaction	type	ΔH (eV)	Gibbs energy of reaction (eV)	log10 K
C=CCC(C)=N + hydrogen, [H][H] = C=CCC(C)N	hydrogenation of the C=N bond	-0.905	-0.508	8.6
CC#CC(=N)CC(F)F + methane, C = CC#CC=N + CCC(F)F	exchange of groups with methane	0.271	0.181	-3.1
CC#CC(C)=N + methane, C = propyne, C#CC + CC(C)=N	exchange of groups with methane	0.230	0.217	-3.7
CC#CCC(=N)C#N + chlorine, ClCl = CC#CC(Cl)C(=N)C#N + hydrogen chloride, Cl	chlorination of a saturated carbon	-1.060	-1.038	17.5
CC#CCC(=N)CCl + methane, C = CC#CCC(C)=N + chloromethane, CCl	exchange of groups with methane	0.150	0.086	-1.4
CC#CCC(=N)O + chlorine, ClCl = N=C(O)CC#CCCl + hydrogen chloride, Cl	chlorination of a saturated carbon	-1.026	-0.990	16.7